Distorted molecules: calculated positions (Å) and forces (eV/Å, ±0.009); atoms in the order of the SMILES, hydrogens last

## CC(=O)OC(=O)Cc1cccs1

Energy above the relaxed shape: 1.405 eV

C1: at (-2.228, 1.247, 0.755); force (1.029, -3.177, 3.159)
C2: at (-0.796, 1.521, 0.853); force (5.817, 0.618, 1.691)
O3: at (0.044, 1.459, 1.797); force (-3.885, -0.201, -2.214)
O4: at (-0.258, 1.952, -0.351); force (-0.478, -0.183, -1.024)
C5: at (1.083, 1.836, -0.683); force (2.660, 4.210, 0.120)
O6: at (1.655, 2.838, -1.243); force (-2.701, -4.707, 1.993)
C7: at (1.868, 0.578, -0.156); force (0.663, 1.497, -3.471)
C8: at (1.081, -0.651, -0.425); force (0.066, -0.283, 1.685)
C9: at (0.495, -1.474, 0.540); force (0.548, 0.888, -2.879)
C10: at (-0.216, -2.523, -0.035); force (0.726, 0.329, -3.838)
C11: at (-0.128, -2.532, -1.467); force (0.208, 1.007, 2.054)
S12: at (0.794, -1.122, -2.013); force (-0.946, -1.837, -0.062)
H13: at (-2.740, 2.028, 0.339); force (-1.337, 1.752, -1.188)
H14: at (-2.512, 1.053, 1.836); force (-0.175, 0.297, -1.398)
H15: at (-2.313, 0.281, 0.211); force (-0.207, 0.761, 0.088)
H16: at (2.818, 0.655, -0.819); force (-1.396, -0.395, 1.231)
H17: at (2.138, 0.730, 0.859); force (0.009, 0.068, 0.809)
H18: at (0.613, -1.241, 1.533); force (0.083, 0.262, 2.204)
H19: at (-0.737, -3.279, 0.440); force (-0.831, -1.221, 1.047)
H20: at (-0.567, -3.264, -2.134); force (0.145, 0.318, -0.008)

## O=C(O)CNC1CCC1

Energy above the relaxed shape: 1.901 eV

O1: at (-0.663, -2.905, -2.371); force (0.050, -0.100, -0.120)
C2: at (0.039, -2.346, -1.579); force (-1.053, -4.535, 1.687)
O3: at (0.493, -2.968, -0.430); force (-2.476, -2.361, -2.868)
C4: at (0.475, -1.032, -1.677); force (-0.139, 7.665, -1.291)
N5: at (0.916, -0.404, -0.399); force (1.976, -0.647, -0.439)
C6: at (-0.052, 0.134, 0.472); force (-3.733, 0.406, -0.972)
C7: at (0.317, 0.784, 1.782); force (-1.225, 2.595, -1.641)
C8: at (-0.960, 1.886, 1.512); force (7.398, -1.445, -2.897)
C9: at (-0.849, 1.539, 0.030); force (1.521, -1.744, 0.269)
H10: at (0.994, -2.321, -0.039); force (2.193, 2.563, 2.086)
H11: at (1.237, -0.903, -2.474); force (-0.058, -0.367, 0.751)
H12: at (-0.380, -0.334, -2.142); force (1.321, -1.715, 0.911)
H13: at (1.691, 0.260, -0.476); force (-0.375, -0.571, -0.487)
H14: at (-0.849, -0.672, 0.631); force (0.880, 1.093, -0.085)
H15: at (1.239, 1.355, 1.666); force (0.065, -0.106, 0.248)
H16: at (0.275, 0.222, 2.659); force (0.177, -0.943, 1.365)
H17: at (-0.674, 2.795, 1.876); force (0.329, 2.566, 0.591)
H18: at (-1.708, 1.510, 1.961); force (-5.682, -2.446, 2.927)
H19: at (-1.784, 1.360, -0.458); force (-0.413, 0.214, -0.596)
H20: at (-0.123, 2.127, -0.579); force (-0.755, -0.123, 0.562)